Computed positions (Å) and forces (meV/Å, ±9), a distorted molecule. Atoms in the order of the SMILES, hydrogens last

## C=C[C@H](OC/C=C\[C@H]1CO1)C(=C)C

Energy above the relaxed shape: 5637 meV

atom,x (Å),y (Å),z (Å),Fx (meV/Å),Fy (meV/Å),Fz (meV/Å)
C1,3.657,-0.600,-1.469,-12823,1216,2185
C2,2.400,-1.328,-1.763,5115,2513,1058
C3,1.074,-0.925,-1.253,-2176,-1470,-161
O4,1.117,0.316,-0.602,-1960,541,1910
C5,-0.342,0.879,-0.151,2572,-1052,-6538
C6,-0.082,2.114,0.517,5107,-1567,-3257
C7,-0.773,2.731,1.335,-8368,296,3621
C8,-2.283,2.206,1.654,1384,1251,1218
C9,-3.545,2.573,0.840,7941,-435,-2717
O10,-2.878,1.251,0.852,-728,325,-781
C11,0.370,-2.218,-0.437,1852,2182,2053
C12,-0.637,-3.001,-0.870,6066,10965,-7914
C13,1.005,-2.285,1.079,2209,579,-6062
H14,3.449,0.214,-0.748,949,-446,-718
H15,4.450,-1.030,-1.692,7346,-3199,-2101
H16,2.466,-2.190,-2.414,-244,-90,105
H17,0.449,-0.774,-2.131,-478,-271,-410
H18,-0.874,0.935,-1.237,1019,284,2512
H19,-0.816,0.126,0.337,-1217,-2012,1736
H20,0.899,2.554,0.394,293,-349,-630
H21,-0.505,3.607,1.800,592,1760,1018
H22,-2.432,1.990,2.757,102,471,-1244
H23,-4.290,2.638,1.458,-4751,516,2414
H24,-3.226,3.201,-0.054,-1347,-947,1263
H25,-1.108,-2.621,-1.806,367,-897,516
H26,-1.049,-3.607,-0.380,-5729,-8969,7089
H27,2.122,-2.419,0.889,-1422,179,690
H28,0.571,-3.103,1.454,-1332,-2962,2109
H29,0.805,-1.390,1.558,-343,1585,1035